**Calculated geometry and vibrations (gas phase, Å, at the energy minimum)**

N#CC(N)(N)Cc1ccc(C(F)(F)F)cc1, C10H10F3N3:

Harmonic vibrations (cm^-1): 5, 41, 48, 70, 117, 151, 190, 194, 238, 260, 288, 318, 330, 382, 402, 413, 416, 429, 449, 511, 576, 585, 603, 611, 646, 667, 714, 761, 778, 840, 859, 861, 871, 898, 918, 981, 995, 1000, 1039, 1075, 1092, 1132, 1155, 1179, 1207, 1210, 1225, 1238, 1292, 1336, 1350, 1359, 1371, 1377, 1451, 1482, 1561, 1628, 1654, 1662, 1670, 2280, 3063, 3124, 3186, 3191, 3211, 3214, 3488, 3497, 3577, 3588
Zero-point energy: 122.3 kcal/mol
Entropy at 298.15 K (vibrations below 60 cm^-1 counted as 60): 509.0 J/(mol K)
Rotational constants (GHz): 1.302, 0.241, 0.227

26
N#CC(N)(N)Cc1ccc(C(F)(F)F)cc1 C10H10F3N3
N -0.1550 2.3786 2.5670
C -0.4548 2.3765 1.4499
C -0.7763 2.3571 -0.0026
N -1.6889 3.4558 -0.2440
N 0.4254 2.4502 -0.8220
C -1.5113 1.0483 -0.3410
C -0.6690 -0.1867 -0.1865
C 0.0146 -0.7199 -1.2800
C 0.8127 -1.8477 -1.1392
C 0.9300 -2.4536 0.1062
C 1.8255 -3.6449 0.2721
F 3.0817 -3.2795 0.5692
F 1.4128 -4.4485 1.2570
F 1.8912 -4.3798 -0.8434
C 0.2542 -1.9367 1.2058
C -0.5422 -0.8095 1.0560
H -1.8092 3.5534 -1.2449
H -1.3072 4.3254 0.1056
H 1.0386 1.6605 -0.6539
H 0.9414 3.2892 -0.5876
H -2.3952 0.9987 0.2923
H -1.8403 1.1496 -1.3758
H -0.0838 -0.2494 -2.2491
H 1.3305 -2.2605 -1.9924
H 0.3436 -2.4162 2.1692
H -1.0687 -0.4102 1.9121

N#CC(N)(N)Cc1ccc([N+](=O)[O-])cc1, C9H10N4O2:

Harmonic vibrations (cm^-1): 35, 50, 55, 78, 129, 168, 193, 228, 255, 301, 308, 321, 346, 418, 422, 426, 444, 502, 529, 577, 616, 641, 669, 708, 723, 774, 829, 855, 860, 870, 881, 898, 919, 988, 997, 1002, 1036, 1074, 1125, 1134, 1155, 1201, 1223, 1237, 1291, 1336, 1345, 1369, 1376, 1387, 1449, 1483, 1536, 1587, 1651, 1654, 1656, 1663, 2280, 3064, 3126, 3190, 3196, 3235, 3236, 3488, 3498, 3577, 3589
Zero-point energy: 120.7 kcal/mol
Entropy at 298.15 K (vibrations below 60 cm^-1 counted as 60): 490.0 J/(mol K)
Rotational constants (GHz): 1.501, 0.298, 0.273

25
N#CC(N)(N)Cc1ccc([N+](=O)[O-])cc1 C9H10N4O2
N -1.6678 -1.7661 -2.3579
C -0.5941 -1.3600 -2.2166
C 0.7610 -0.7760 -2.0279
N 1.6529 -1.4898 -2.9179
N 0.7700 0.6601 -2.2759
C 1.2263 -1.0378 -0.5841
C 0.4105 -0.3305 0.4609
C -0.7635 -0.9052 0.9529
C -1.5372 -0.2449 1.8970
C -1.1187 0.9990 2.3415
N -1.9304 1.7056 3.3412
O -2.9277 1.1400 3.7625
O -1.5573 2.8164 3.6892
C 0.0416 1.5991 1.8798
C 0.8036 0.9221 0.9372
H 1.3003 -1.4806 -3.8664
H 2.5484 -1.0167 -2.9173
H 0.1608 1.1439 -1.6259
H 0.4286 0.8533 -3.2094
H 2.2635 -0.7047 -0.5384
H 1.2078 -2.1149 -0.4284
H -1.0789 -1.8744 0.5921
H -2.4458 -0.6748 2.2875
H 0.3312 2.5662 2.2586
H 1.7148 1.3709 0.5657